## Conformers (computed, isolated molecules, atoms numbered as in the SMILES, hydrogens last, ±0.1 kcal/mol)

### C1=C(C2CCC2)C[C@H]1c1ccco1

{"conformer": "1", "shape": "C1-C2-C3-C4 -128°; C7-C8-C9-C10 92°", "delta_e_kcal_per_mol": 0.00}
{"conformer": "2", "shape": "C1-C2-C3-C4 -128°; C7-C8-C9-C10 -130°", "delta_e_kcal_per_mol": 0.27}

### C1=C([C@H]2CO2)C[C@@H]1C1CCC1

{"conformer": "1", "shape": "C1-C2-C3-C4 153°; C6-C7-C8-C9 -160°", "delta_e_kcal_per_mol": 0.00}
{"conformer": "2", "shape": "C1-C2-C3-C4 152°; C6-C7-C8-C9 -41°", "delta_e_kcal_per_mol": 0.93}
{"conformer": "3", "shape": "C1-C2-C3-C4 -67°; C6-C7-C8-C9 78°", "delta_e_kcal_per_mol": 0.95}
{"conformer": "4", "shape": "C1-C2-C3-C4 -67°; C6-C7-C8-C9 -47°", "delta_e_kcal_per_mol": 1.16}

### C1=C(c2ccco2)CC1

{"conformer": "1", "shape": "C1-C2-C3-C4 -180°", "delta_e_kcal_per_mol": 0.00}
{"conformer": "2", "shape": "C1-C2-C3-C4 0°", "delta_e_kcal_per_mol": 0.96}

### C1=C(c2cccs2)CC1

{"conformer": "1", "shape": "C1-C2-C3-C4 -179°", "delta_e_kcal_per_mol": 0.00}
{"conformer": "2", "shape": "C1-C2-C3-C4 0°", "delta_e_kcal_per_mol": 0.78}